## Bond lengths and angles, computed (isolated molecules, atoms numbered as in the SMILES, hydrogens last)

### O=[N+]([O-])c1ccc(-c2nccc([SiH3])n2)cc1

bond: length (Å)
- O1=N2: 1.222
- N2-O3: 1.222
- N2-C4: 1.469
- C4:C5: 1.386
- C5:C6: 1.387
- C6:C7: 1.397
- C7-C8: 1.483
- C8:N9: 1.340
- N9:C10: 1.329
- C10:C11: 1.389
- C11:C12: 1.391
- C12-Si13: 1.881
- C12:N14: 1.346
- C7:C15: 1.397
- C15:C16: 1.387
- C16:C4: 1.386
- N14:C8: 1.335

angle: value (degrees)
- O1-N2-O3: 124.8
- O1-N2-C4: 117.6
- O3-N2-C4: 117.6
- N2-C4-C5: 118.8
- N2-C4-C16: 118.8
- C5-C4-C16: 122.4
- C4-C5-C6: 118.5
- C5-C6-C7: 120.4
- C6-C7-C8: 120.2
- C6-C7-C15: 119.7
- C8-C7-C15: 120.0
- C7-C8-N9: 117.0
- C7-C8-N14: 117.3
- N9-C8-N14: 125.7

### CC(=O)c1cc(Cc2ccccc2)no1

bond: length (Å)
- C1-C2: 1.501
- C2=O3: 1.212
- C2-C4: 1.482
- C4:C5: 1.356
- C5:C6: 1.421
- C6-C7: 1.495
- C7-C8: 1.510
- C8:C9: 1.392
- C9:C10: 1.392
- C10:C11: 1.389
- C11:C12: 1.392
- C12:C13: 1.388
- C6:N14: 1.312
- N14:O15: 1.389
- O15:C4: 1.348
- C13:C8: 1.396

angle: value (degrees)
- C1-C2-O3: 123.7
- C1-C2-C4: 117.2
- O3-C2-C4: 119.2
- C2-C4-C5: 131.7
- C2-C4-O15: 118.0
- C5-C4-O15: 110.3
- C4-C5-C6: 103.6
- C5-C6-C7: 128.5
- C5-C6-N14: 111.4
- C7-C6-N14: 120.0
- C6-C7-C8: 111.8
- C7-C8-C9: 121.0
- C7-C8-C13: 120.0
- C9-C8-C13: 119.0

### OCCBC(F)(F)F

bond: length (Å)
- O1-C2: 1.423
- C2-C3: 1.513
- C3-B4: 1.547
- B4-C5: 1.604
- C5-F6: 1.344
- C5-F7: 1.349
- C5-F8: 1.345

angle: value (degrees)
- O1-C2-C3: 105.9
- C2-C3-B4: 113.8
- C3-B4-C5: 120.9
- B4-C5-F6: 114.9
- B4-C5-F7: 110.5
- B4-C5-F8: 110.9
- F6-C5-F7: 106.3
- F6-C5-F8: 106.6
- F7-C5-F8: 107.2

### CC(C)(C)[C@@H]1NCC[C@@H]2[C@H]1CC[C@H]2NCc1ccccn1

bond: length (Å)
- C1-C2: 1.529
- C2-C3: 1.527
- C2-C4: 1.529
- C2-C5: 1.547
- C5-N6: 1.467
- N6-C7: 1.464
- C7-C8: 1.535
- C8-C9: 1.522
- C9-C10: 1.551
- C10-C11: 1.532
- C11-C12: 1.525
- C12-C13: 1.533
- C13-N14: 1.461
- N14-C15: 1.455
- C15-C16: 1.514
- C16:C17: 1.392
- C17:C18: 1.389
- C18:C19: 1.387
- C19:C20: 1.390
- C20:N21: 1.334
- C10-C5: 1.543
- N21:C16: 1.339
- C13-C9: 1.543

angle: value (degrees)
- C1-C2-C3: 108.4
- C1-C2-C4: 108.8
- C1-C2-C5: 108.4
- C3-C2-C4: 108.8
- C3-C2-C5: 111.1
- C4-C2-C5: 111.2
- C2-C5-N6: 109.2
- C2-C5-C10: 115.4
- N6-C5-C10: 111.2
- C5-N6-C7: 112.3
- N6-C7-C8: 113.4
- C7-C8-C9: 110.5
- C8-C9-C10: 109.7
- C8-C9-C13: 112.3

### CC(C)(C)[C@@H]1NCC[C@H]2[C@@H]1CC[C@@H]2NCc1ccccn1

bond: length (Å)
- C1-C2: 1.528
- C2-C3: 1.530
- C2-C4: 1.530
- C2-C5: 1.546
- C5-N6: 1.463
- N6-C7: 1.460
- C7-C8: 1.526
- C8-C9: 1.527
- C9-C10: 1.535
- C10-C11: 1.538
- C11-C12: 1.548
- C12-C13: 1.542
- C13-N14: 1.463
- N14-C15: 1.451
- C15-C16: 1.516
- C16:C17: 1.395
- C17:C18: 1.386
- C18:C19: 1.390
- C19:C20: 1.388
- C20:N21: 1.336
- C10-C5: 1.536
- N21:C16: 1.336
- C13-C9: 1.537

angle: value (degrees)
- C1-C2-C3: 108.5
- C1-C2-C4: 109.2
- C1-C2-C5: 110.0
- C3-C2-C4: 108.3
- C3-C2-C5: 108.0
- C4-C2-C5: 112.7
- C2-C5-N6: 110.7
- C2-C5-C10: 116.8
- N6-C5-C10: 112.9
- C5-N6-C7: 111.7
- N6-C7-C8: 113.4
- C7-C8-C9: 110.8
- C8-C9-C10: 111.0
- C8-C9-C13: 111.5

### CC#C[C@@H]1C(=O)NC(=O)[C@@H]1c1ccc(N)cc1

bond: length (Å)
- C1-C2: 1.458
- C2#C3: 1.205
- C3-C4: 1.452
- C4-C5: 1.533
- C5=O6: 1.201
- C5-N7: 1.384
- N7-C8: 1.386
- C8=O9: 1.203
- C8-C10: 1.527
- C10-C11: 1.508
- C11:C12: 1.391
- C12:C13: 1.388
- C13:C14: 1.394
- C14-N15: 1.396
- C14:C16: 1.397
- C16:C17: 1.386
- C10-C4: 1.550
- C17:C11: 1.395

angle: value (degrees)
- C1-C2-C3: 178.8
- C2-C3-C4: 179.0
- C3-C4-C5: 113.9
- C3-C4-C10: 116.9
- C5-C4-C10: 104.2
- C4-C5-O6: 128.2
- C4-C5-N7: 106.2
- O6-C5-N7: 125.5
- C5-N7-C8: 114.8
- N7-C8-O9: 125.1
- N7-C8-C10: 107.2
- O9-C8-C10: 127.7
- C8-C10-C11: 109.0
- C8-C10-C4: 103.1